Calculated acidities (isolated molecules, 298.15 K, machine-learned potential, ±0.5 kcal/mol)

Sc1cnccc1Br:

ion formed,atom,deprotonation enthalpy (kcal/mol)
[S-]c1cnccc1Br,S,329.4

CC(=O)OCC(O)C(O)S(C)(=O)=O:

ion formed,atom,deprotonation enthalpy (kcal/mol)
CC(=O)OCC(O)C([O-])S(C)(=O)=O,O,335.6
CC(=O)OCC([O-])C(O)S(C)(=O)=O,O,339.5
[CH2-]C(=O)OCC(O)C(O)S(C)(=O)=O,C,348.1
[CH2-]S(=O)(=O)C(O)C(O)COC(C)=O,C,351.8
CC(=O)OCC(O)[C-](O)S(C)(=O)=O,C,360.6

CC(=O)N1CCN(C(=O)O)CC1:

ion formed,atom,deprotonation enthalpy (kcal/mol)
CC(=O)N1CCN(C(=O)[O-])CC1,O,337.9
[CH2-]C(=O)N1CCN(C(=O)O)CC1,C,368.4

NCC(N)C(=O)NCO:

ion formed,atom,deprotonation enthalpy (kcal/mol)
NCC(N)C(=O)[N-]CO,N,350.5
NCC(N)C(=O)NC[O-],O,363.4
NC[C-](N)C(=O)NCO,C,367.7
[NH-]C(CN)C(=O)NCO,N,371.1

N#CCC(=O)CCN:

ion formed,atom,deprotonation enthalpy (kcal/mol)
N#C[CH-]C(=O)CCN,C,334.4
N#CCC(=O)[CH-]CN,C,349.2

CC(=O)c1nc2ccc(-c3ccccc3)cc2[nH]1:

ion formed,atom,deprotonation enthalpy (kcal/mol)
CC(=O)c1nc2ccc(-c3ccccc3)cc2[n-]1,N,335.0
[CH2-]C(=O)c1nc2ccc(-c3ccccc3)cc2[nH]1,C,350.9

N#CCC(N)CC1CC1:

ion formed,atom,deprotonation enthalpy (kcal/mol)
N#C[CH-]C(N)CC1CC1,C,369.9
N#CCC([NH-])CC1CC1,N,380.7